## Heats of reaction, calculated (isolated molecules, 298.15 K, ±3 kJ/mol)

reaction	ΔH (kJ/mol)
CC(=O)Nc1ccccc1N(C)C + methane (C) ⇌ ethane (CC) + CN(C)c1ccccc1NC=O	36.0
CC(=O)Nc1ccccc1N(C)C + chlorine (ClCl) ⇌ CC(=O)Nc1c(Cl)cccc1N(C)C + hydrogen chloride (Cl)	-105.9
CC(=O)Nc1ccccc1OC(C)=O + water (O) ⇌ CC(=O)Nc1ccccc1O + acetic acid (CC(=O)O)	-23.1
CC(=O)Nc1ccccc1OC(C)=O + chlorine (ClCl) ⇌ CC(=O)Oc1ccccc1NC(=O)CCl + hydrogen chloride (Cl)	-114.4
CC(=O)Nc1ccccc1S(C)(=O)=O + nitric acid (O[N+](=O)[O-]) ⇌ CC(=O)Nc1cc([N+](=O)[O-])ccc1S(C)(=O)=O + water (O)	-115.8
CC(=O)Nc1ccccc1S(C)(=O)=O + chlorine (ClCl) ⇌ CS(=O)(=O)c1ccccc1NC(=O)CCl + hydrogen chloride (Cl)	-107.1
CC(=O)Nc1ccccc1[N+](=O)[O-] + chlorine (ClCl) ⇌ CC(=O)Nc1cc(Cl)ccc1[N+](=O)[O-] + hydrogen chloride (Cl)	-119.9
CC(=O)Nc1ccccc1[N+](=O)[O-] + chlorine (ClCl) ⇌ CC(=O)Nc1ccc(Cl)cc1[N+](=O)[O-] + hydrogen chloride (Cl)	-115.9
CC(=O)Oc1ccccc1Br + nitric acid (O[N+](=O)[O-]) ⇌ CC(=O)Oc1ccc([N+](=O)[O-])cc1Br + water (O)	-120.6
CC(=O)Oc1ccccc1Br + chlorine (ClCl) ⇌ O=C(CCl)Oc1ccccc1Br + hydrogen chloride (Cl)	-94.6
CC(=O)Oc1ccccc1C + nitric acid (O[N+](=O)[O-]) ⇌ CC(=O)Oc1ccc([N+](=O)[O-])cc1C + water (O)	-127.9
CC(=O)Oc1ccccc1C + chlorine (ClCl) ⇌ CC(=O)Oc1ccc(Cl)cc1C + hydrogen chloride (Cl)	-121.8
CC(=O)Oc1ccccc1C#N + water (O) ⇌ CC(=O)Oc1ccccc1C(N)=O	-73.3
CC(=O)Oc1ccccc1C#N + chlorine (ClCl) ⇌ CC(=O)Oc1cc(Cl)ccc1C#N + hydrogen chloride (Cl)	-118.2
CC(=O)Oc1ccccc1C(=O)O ⇌ phenyl acetate (CC(=O)Oc1ccccc1) + carbon dioxide (O=C=O)	-22.6
CC(=O)Oc1ccccc1C(=O)O + methane (C) ⇌ ethane (CC) + O=COc1ccccc1C(=O)O	46.8